Tautomers, calculated (isolated molecules, 298.15 K, from a machine-learned potential, ±0.03 eV)

tautomer A	tautomer B	ΔH (A to B) (eV)	ΔG (A to B) (eV)	B at equilibrium (%)
COC(=O)C1C=C(C(C)(C)C)OC1=S	COC(=O)c1cc(C(C)(C)C)oc1S	-0.482	-0.473	>99
COC(O)=C1C=C(C(C)(C)C)OC1=S	COC(=O)c1cc(C(C)(C)C)oc1S	-0.333	-0.369	>99
C=C(O)c1oc(C(=O)OC)cc1C1CC1	COC(=O)c1cc(C2CC2)c(C(C)=O)o1	-0.568	-0.596	>99